## Geometry (calculated, gas phase, Å, at the energy minimum)

17
C5H9NO2
H 1.1040 3.0242 0.3734
N 0.5696 2.2671 0.7610
C 0.1516 -0.9544 0.2630
H -0.5549 0.2647 1.8871
H 0.9521 -0.6062 2.2220
H -0.4004 2.1794 0.5101
O -1.5324 0.5762 -0.4682
C -0.8847 -0.4236 -0.7032
H -0.1719 -1.1454 -2.5749
C -1.0784 -1.2085 -1.9718
C 1.2547 1.1427 1.0964
H 1.0810 -1.1387 -0.2810
O 2.4710 1.0843 1.1069
H -1.9181 -0.8091 -2.5311
C 0.3981 -0.0535 1.4676
H -1.2418 -2.2622 -1.7469
H -0.1998 -1.9369 0.5897
SMILES: CC(=O)CCC(N)=O

23
C5H13N3O2
C -0.0702 -0.1961 0.9134
C 2.1174 -1.2650 0.6409
N -1.7617 -1.2416 -0.5314
H -3.2029 0.9536 0.1333
C 2.5939 0.3548 -0.9880
H -2.0512 1.6446 1.2862
H 2.4423 -2.2615 0.9263
H 2.3804 -0.5404 1.4131
N -1.4698 1.6715 -0.7778
N 0.6857 -1.2449 0.5162
C -1.5621 -0.3306 0.5914
H -2.0207 -0.7723 1.4794
H -0.5884 2.0605 -0.4664
O 2.7796 -0.9832 -0.5645
H -2.0148 2.4372 -1.1472
O 0.3660 0.7809 1.5042
H 2.9128 1.0561 -0.2133
H 3.2000 0.4885 -1.8787
H 0.2100 -1.9258 -0.0568
H 1.5482 0.5539 -1.2327
H -1.6421 -0.7072 -1.3862
C -2.1439 1.0614 0.3686
H -2.7083 -1.5945 -0.5300
SMILES: COCNC(=O)[C@H](N)CN

26
C9H14O2S
H 2.3220 -1.3050 -2.5609
C 1.7436 -1.3998 -1.6537
C -0.4338 -1.3659 -0.4396
C 0.4207 -1.2405 -1.6560
H -3.1514 -3.3698 0.3964
O 2.5443 2.7840 0.5615
H -0.6757 2.4692 1.7252
H 2.3846 4.9009 0.4559
H 1.3281 3.9554 -0.7246
C 0.2045 1.2060 0.2842
C 1.3764 3.1193 1.3062
C -2.5382 -2.4781 0.5117
H 1.5808 3.4398 2.3221
H -3.2059 -1.6137 0.4905
S -1.2173 0.2418 -0.0372
O -1.9101 -2.5849 1.7781
C -1.5377 -2.4044 -0.6344
C 1.8532 3.9873 0.2216
H 2.2784 -1.6328 -0.7419
H 1.0938 0.9700 -0.2883
H -2.0782 -2.1946 -1.5615
H -1.0462 -3.3713 -0.7538
H 0.1789 -1.6490 0.4167
H -0.0994 -0.9967 -2.5764
H -1.6172 -1.7036 2.0243
C 0.2019 2.2364 1.1338
SMILES: C=C[C@H](CCO)S/C=C/[C@@H]1CO1

26
C9H14O2S
H -2.3183 1.3195 -1.2454
C 1.8509 0.8626 2.9440
C 1.1732 -0.3997 2.6148
H -1.2257 -0.2595 -3.6068
H 1.7766 0.5852 5.1295
H -2.7194 -0.6387 -2.7381
C -1.4950 0.8399 -1.7761
H -3.0508 0.7761 -4.5733
C 0.5786 -2.1080 -1.5719
C -2.0401 0.1726 -3.0206
O -2.7267 1.1695 -3.7625
O 3.1578 0.7280 3.5243
H -1.5102 -0.9313 -0.5456
H 2.1931 2.2934 4.5899
H 1.4350 -1.2557 3.2243
H -0.1724 -1.5147 1.4463
C 0.2759 -0.5473 1.6336
H -0.1634 -2.8037 -1.2010
C 2.1071 1.2446 4.3363
H 1.7730 1.6555 2.2084
C -0.8012 -0.1582 -0.8527
H 1.1555 -0.1066 -1.8425
S -0.3271 0.7668 0.6487
C 0.3982 -0.7915 -1.4753
H -0.7935 1.6239 -2.0680
H 1.4691 -2.5228 -2.0204
SMILES: C=C[C@H](CCO)S/C=C\[C@H]1CO1